**Computed bonds broken and formed (isolated molecules, 298.15 K, bond dissociation enthalpies in kJ/mol, ±2 kJ/mol)**

CSC1CC(C2CC2)CCC1=O + methane (C) -> dimethyl sulfide (CSC) + O=C1CCC(C2CC2)CC1: ΔH 25 kJ/mol
  broken: S-C in CSC1CC(C2CC2)CCC1=O 273, C-H in methane (C) 438
  formed: S-C in dimethyl sulfide (CSC) 304, C-H in O=C1CCC(C2CC2)CC1 382